# Enthalpies of isomers, calculated (gas phase, 298.15 K, from a machine-learned potential, ±0.5 kcal/mol)

## C9H15P

isomer	enthalpy above the lowest of these (kcal/mol)
C#CC[C@H]1CC[C@@H]1P(C)C	25.3
CC#C[C@H]1CC[C@@H]1P(C)C	21.5
C=C[C@H]1C[C@H]1/C=C/P(C)C	14.6
C=C(/C=C/C1CC1)P(C)C	13.6
C=C/C=C/[C@H]1C[C@H]1P(C)C	10.5
C=C(C)/C=C/C(=C)P(C)C	0.0

## C5H10N2

isomer	enthalpy above the lowest of these (kcal/mol)
C=CC[C@H]1C[N@]1N	40.1
C#CCCC(N)N	17.2
CC#CCC(N)N	12.8
NC[C@H]1C=C(N)C1	10.2
CN(C)/C=C/C=N	5.0
C1C[C@H]2CN[C@H]2N1	4.3
CCC1=NNCC1	0.0

## C8H14NO2P

isomer	enthalpy above the lowest of these (kcal/mol)
C=CO[C@H](/C=C/C(N)=O)P(C)C	17.4
C=C[C@H](O/C=C/C(N)=O)P(C)C	16.9
CP(C)C[C@](N)(O)c1ccco1	6.8
CC(=O)N/C=C\[C@H](C=O)P(C)C	0.0